Computed positions (bohr), relaxed molecules. Atoms in no particular order

17
C5H8F2O2
O 0.083 3.146 -4.381
H -5.435 -1.466 1.611
C 3.280 -1.211 2.148
C -4.194 0.018 0.934
H 2.520 -2.301 -1.625
H -1.945 -0.091 -4.291
O -1.838 -1.120 0.374
F 5.649 -2.197 2.139
C 2.514 -0.565 -0.514
H 2.024 -2.547 3.074
F 3.356 0.925 3.581
H -0.091 2.384 0.515
H 3.905 0.734 -1.300
H -3.978 1.462 2.394
C -0.723 1.301 -3.319
C -0.090 0.640 -0.598
H -5.035 0.888 -0.742

Bonds of each atom but hydrogen, with their lengths:
O1: C15 2.276
C3: F8 2.566, C9 2.844, H10 2.054, F11 2.573
C4: H2 2.050, O7 2.676, H14 2.065, H17 2.067
O7: C4 2.676, C16 2.664
F8: C3 2.566
C9: C3 2.844, H5 2.061, H13 2.059, C16 2.871
F11: C3 2.573
C15: O1 2.276, H6 2.092, C16 2.871
C16: O7 2.664, C9 2.871, H12 2.069, C15 2.871

Double bond: O1=C15

SMILES: CO[C@H](C=O)CC(F)F

Atoms in the order of the SMILES: C4, O7, C16, C15, O1, C9, C3, F8, F11

---

22
C7H13NO
C 3.606 -5.385 -5.095
C -1.814 5.554 1.684
H 3.307 -7.341 -4.517
H 5.613 -4.977 -5.116
H -0.094 0.944 5.990
N -1.811 1.009 1.220
C -0.972 2.702 5.376
C -0.612 3.093 2.551
H 1.423 3.147 2.129
H -3.838 5.515 2.060
H -1.539 5.831 -0.337
H -0.986 7.151 2.686
C -1.419 -2.492 -1.564
C -0.025 -4.010 -3.033
H -0.134 4.259 6.433
H -3.416 -2.872 -1.388
H 1.629 0.009 -0.360
H -0.857 -5.588 -4.042
H 2.826 -5.098 -6.982
H -2.981 2.608 5.816
O 2.494 -3.691 -3.339
C -0.396 -0.364 -0.169

Bonds of each atom but hydrogen, with their lengths:
C1: H3 2.061, H4 2.048, H19 2.062, O21 2.681
C2: C8 2.873, H10 2.059, H11 2.058, H12 2.059
N6: C8 2.748, C22 2.412
C7: H5 2.059, C8 2.875, H15 2.060, H20 2.059
C8: C2 2.873, N6 2.748, C7 2.875, H9 2.079
C13: C14 2.531, H16 2.040, C22 2.742
C14: C13 2.531, H18 2.049, O21 2.557
O21: C1 2.681, C14 2.557
C22: N6 2.412, C13 2.742, H17 2.068

Double bonds: N6=C22, C13=C14

SMILES: CO/C=C\C=N\C(C)C

Atoms in the order of the SMILES: C1, O21, C14, C13, C22, N6, C8, C2, C7

---

11
C4H4N2O
H 2.289 2.918 0.031
C -0.202 -0.225 -0.370
N -1.291 -4.476 1.997
C -0.840 -2.598 0.977
H 1.217 1.658 2.955
N -4.297 2.596 -0.715
H 3.522 0.003 1.153
C 1.855 1.196 1.057
C -2.516 1.344 -0.540
H -0.489 -1.668 -3.750
O 0.754 -0.751 -2.793

Bonds of each atom but hydrogen, with their lengths:
C2: C4 2.802, C8 2.879, C9 2.801, O11 2.657
N3: C4 2.184
C4: C2 2.802, N3 2.184
N6: C9 2.184
C8: H1 2.051, C2 2.879, H5 2.055, H7 2.052
C9: C2 2.801, N6 2.184
O11: C2 2.657, H10 1.817

Triple bonds: N3#C4, N6#C9

SMILES: CC(O)(C#N)C#N

Atoms in the order of the SMILES: C8, C2, O11, C4, N3, C9, N6

---

27
C12H13ClO
C 1.722 6.872 1.857
C 1.609 2.326 4.490
H -0.311 4.886 -1.040
H -0.206 -4.151 -6.647
C -0.099 -3.345 -2.431
C -2.036 -5.110 -1.148
H -3.676 -4.030 -0.528
C -0.622 0.194 0.936
H -1.374 -6.314 0.380
H 3.608 4.318 7.425
C 2.814 6.679 4.235
C 0.051 -0.642 -1.624
C 2.766 4.421 5.571
C -1.397 -3.931 -4.987
H 1.388 0.538 -2.646
C 0.581 4.762 0.796
C 0.528 2.472 2.095
H -1.257 -1.249 2.248
H -1.301 -7.956 -4.057
H -4.450 -6.832 -4.233
Cl 4.246 9.302 5.568
C -2.519 -6.326 -3.758
O -2.305 0.600 -1.143
H -2.865 -2.536 -5.367
H 1.790 -4.171 -2.379
H 1.552 0.563 5.525
H 1.762 8.654 0.864

Bonds of each atom but hydrogen, with their lengths:
C1: C11 2.624, C16 2.623, H27 2.040
C2: C13 2.626, C17 2.632, H26 2.045
C5: C6 2.918, C12 2.825, C14 2.926, H25 2.062
C6: C5 2.918, H7 2.059, H9 2.055, C22 2.920
C8: C12 2.776, C17 2.803, H18 2.051, O23 2.705
C11: C1 2.624, C13 2.624, Cl21 3.272
C12: C5 2.825, C8 2.776, H15 2.055, O23 2.706
C13: C2 2.626, H10 2.039, C11 2.624
C14: H4 2.055, C5 2.926, C22 2.916, H24 2.060
C16: C1 2.623, H3 2.045, C17 2.633
C17: C2 2.632, C8 2.803, C16 2.633
Cl21: C11 3.272
C22: C6 2.920, C14 2.916, H19 2.057, H20 2.052
O23: C8 2.705, C12 2.706

Aromatic bonds: C1:C11, C1:C16, C2:C13, C2:C17, C11:C13, C16:C17

SMILES: Clc1ccc([C@H]2O[C@@H]2C2CCC2)cc1

Atoms in the order of the SMILES: Cl21, C11, C13, C2, C17, C8, O23, C12, C5, C6, C22, C14, C16, C1